# Conformers, computed (isolated molecules, atoms numbered as in the SMILES, hydrogens last, machine-learned potential, ±0.4 kJ/mol)

## CC(C)[C@]1(C)[C@@H](NO)[C@@H]1C(=O)Oc1ncn[nH]1

conformer	shape	ΔE (kJ/mol)
1	C1-C2-C4-C5 -64°; C4-C6-N7-O8 -91°; C6-N7-O8-H30 122°; C6-C9-C10-O11 -14°; C9-C10-O12-C13 178°; hydrogen bond N17-H···O11 2.08 Å	0.00
2	C1-C2-C4-C5 -67°; C4-C6-N7-O8 -91°; C6-N7-O8-H30 122°; C6-C9-C10-O11 164°; C9-C10-O12-C13 -175°; hydrogen bond N17-H···O11 2.08 Å	5.06
3	C1-C2-C4-C5 60°; C4-C6-N7-O8 137°; C6-N7-O8-H30 123°; C6-C9-C10-O11 -19°; C9-C10-O12-C13 180°; hydrogen bond N17-H···O11 2.07 Å	7.42

## CC(C)[C@]1(C)C[C@H]1N(C=O)C[C@]1(C)CS1

conformer	shape	ΔE (kJ/mol)
1	C1-C2-C4-C5 -67°; C6-C7-N8-C9 -42°; C7-N8-C9-O10 -178°; C7-N8-C11-C12 92°; N8-C11-C12-C13 175°	0.00
2	C1-C2-C4-C5 -64°; C6-C7-N8-C9 135°; C7-N8-C9-O10 172°; C7-N8-C11-C12 -69°; N8-C11-C12-C13 -56°	0.22
3	C1-C2-C4-C5 -57°; C6-C7-N8-C9 -39°; C7-N8-C9-O10 -177°; C7-N8-C11-C12 83°; N8-C11-C12-C13 63°	2.45
4	C1-C2-C4-C5 159°; C6-C7-N8-C9 134°; C7-N8-C9-O10 172°; C7-N8-C11-C12 -70°; N8-C11-C12-C13 -56°	6.28
5	C1-C2-C4-C5 -66°; C6-C7-N8-C9 -39°; C7-N8-C9-O10 -169°; C7-N8-C11-C12 -105°; N8-C11-C12-C13 -51°	7.43

## CC(C)[C@]1(C)C[C@H]1N(C=O)C[C@@]1(C)CS1

conformer	shape	ΔE (kJ/mol)
1	C1-C2-C4-C5 -59°; C6-C7-N8-C9 -41°; C7-N8-C9-O10 -177°; C7-N8-C11-C12 81°; N8-C11-C12-C13 56°	0.00
2	C1-C2-C4-C5 67°; C6-C7-N8-C9 -51°; C7-N8-C9-O10 -170°; C7-N8-C11-C12 64°; N8-C11-C12-C13 54°	4.82
3	C1-C2-C4-C5 58°; C6-C7-N8-C9 -42°; C7-N8-C9-O10 -169°; C7-N8-C11-C12 -104°; N8-C11-C12-C13 -57°	8.47
4	C1-C2-C4-C5 -76°; C6-C7-N8-C9 -43°; C7-N8-C9-O10 -179°; C7-N8-C11-C12 98°; N8-C11-C12-C13 -54°	9.13
5	C1-C2-C4-C5 -59°; C6-C7-N8-C9 145°; C7-N8-C9-O10 -2°; C7-N8-C11-C12 -82°; N8-C11-C12-C13 60°	9.72

## CC(C)[C@]1(C)C[C@@H]1N(C=O)C[C@]1(C)CS1

conformer	shape	ΔE (kJ/mol)
1	C1-C2-C4-C5 78°; C6-C7-N8-C9 51°; C7-N8-C9-O10 170°; C7-N8-C11-C12 -64°; N8-C11-C12-C13 -56°	0.00
2	C1-C2-C4-C5 74°; C6-C7-N8-C9 -155°; C7-N8-C9-O10 6°; C7-N8-C11-C12 64°; N8-C11-C12-C13 56°	5.14
3	C1-C2-C4-C5 69°; C6-C7-N8-C9 -164°; C7-N8-C9-O10 -169°; C7-N8-C11-C12 -109°; N8-C11-C12-C13 -53°	6.33
4	C1-C2-C4-C5 75°; C6-C7-N8-C9 -141°; C7-N8-C9-O10 -176°; C7-N8-C11-C12 86°; N8-C11-C12-C13 177°	8.79
5	C1-C2-C4-C5 171°; C6-C7-N8-C9 42°; C7-N8-C9-O10 -180°; C7-N8-C11-C12 -98°; N8-C11-C12-C13 55°	17.01

## CC(C)[C@]1(C)C[C@@H]1N(C=O)C[C@@]1(C)CS1

conformer	shape	ΔE (kJ/mol)
1	C1-C2-C4-C5 -46°; C6-C7-N8-C9 -138°; C7-N8-C9-O10 -172°; C7-N8-C11-C12 69°; N8-C11-C12-C13 55°	0.00
2	C1-C2-C4-C5 -52°; C6-C7-N8-C9 -150°; C7-N8-C9-O10 -176°; C7-N8-C11-C12 87°; N8-C11-C12-C13 -60°	3.00
3	C1-C2-C4-C5 78°; C6-C7-N8-C9 54°; C7-N8-C9-O10 -4°; C7-N8-C11-C12 -63°; N8-C11-C12-C13 -59°	4.10
4	C1-C2-C4-C5 -45°; C6-C7-N8-C9 -134°; C7-N8-C9-O10 -173°; C7-N8-C11-C12 -96°; N8-C11-C12-C13 -52°	6.15
5	C1-C2-C4-C5 -46°; C6-C7-N8-C9 47°; C7-N8-C9-O10 174°; C7-N8-C11-C12 -53°; N8-C11-C12-C13 91°	10.20

## CC(C)[C@]1(C)CCC[C@](NCc2cccc(C=O)c2)(C(=O)O)S1

conformer	shape	ΔE (kJ/mol)
1	C1-C2-C4-C5 171°; C8-C9-N10-C11 -60°; C9-N10-C11-C12 -163°; N10-C11-C12-C13 91°; C15-C16-C17-O18 -180°; C2 on C4 equatorial; C5 on C4 axial; N10 on C9 axial; C20 on C9 equatorial	0.00
2	C1-C2-C4-C5 50°; C8-C9-N10-C11 179°; C9-N10-C11-C12 171°; N10-C11-C12-C13 53°; C15-C16-C17-O18 179°; C2 on C4 equatorial; C5 on C4 axial; N10 on C9 axial; C20 on C9 equatorial	0.68
3	C1-C2-C4-C5 74°; C8-C9-N10-C11 62°; C9-N10-C11-C12 -98°; N10-C11-C12-C13 156°; C15-C16-C17-O18 -179°; C2 on C4 axial; C5 on C4 equatorial; N10 on C9 equatorial; C20 on C9 axial	1.88
4	C1-C2-C4-C5 66°; C8-C9-N10-C11 -176°; C9-N10-C11-C12 -109°; N10-C11-C12-C13 121°; C15-C16-C17-O18 -179°; C2 on C4 equatorial; C5 on C4 axial; N10 on C9 axial; C20 on C9 equatorial	2.10
5	C1-C2-C4-C5 50°; C8-C9-N10-C11 -173°; C9-N10-C11-C12 178°; N10-C11-C12-C13 -108°; C15-C16-C17-O18 179°; C2 on C4 equatorial; C5 on C4 axial; N10 on C9 axial; C20 on C9 equatorial	2.76